Enthalpies of homolysis of NCc1ccc2cc(-c3ccccc3)oc2c1, computed (isolated molecules, 298.15 K, ±3 kJ/mol):

bond  radicals formed                                        enthalpy of homolysis (kJ/mol)
C-N   amino radical ([NH2]) + [CH2]c1ccc2cc(-c3ccccc3)oc2c1  300.6
C-C   [CH2]N + [c]1ccc2cc(-c3ccccc3)oc2c1                    399.9
C-C   NCc1ccc2c[c]oc2c1 + phenyl radical ([c]1ccccc1)        534.5
N-H   [NH]Cc1ccc2cc(-c3ccccc3)oc2c1 + hydrogen atom ([H])    417.8
C-H   N[CH]c1ccc2cc(-c3ccccc3)oc2c1 + hydrogen atom ([H])    330.6
C-H   NCc1[c]cc2cc(-c3ccccc3)oc2c1 + hydrogen atom ([H])     472.8
C-H   NCc1c[c]c2cc(-c3ccccc3)oc2c1 + hydrogen atom ([H])     474.0
C-H   NCc1ccc2[c]c(-c3ccccc3)oc2c1 + hydrogen atom ([H])     500.5
C-H   NCc1ccc2cc(-c3[c]cccc3)oc2c1 + hydrogen atom ([H])     471.9
C-H   NCc1ccc2cc(-c3c[c]ccc3)oc2c1 + hydrogen atom ([H])     471.5
C-H   NCc1ccc2cc(-c3cc[c]cc3)oc2c1 + hydrogen atom ([H])     472.8
C-H   NCc1[c]c2oc(-c3ccccc3)cc2cc1 + hydrogen atom ([H])     480.5